# Computed reaction enthalpies from bond strengths (gas phase, 298.15 K, bond dissociation enthalpies in kJ/mol, ±2 kJ/mol)

CC(CO)C1CO1 + N (ammonia) -> CN (methylamine) + OCCC1CO1 ((2-hydroxyethyl)oxirane): ΔH 53.2 kJ/mol
  broken: C-C in CC(CO)C1CO1 370.6, N-H in N (ammonia) 448.6
  formed: C-N in CN (methylamine) 352.4, C-H in OCCC1CO1 ((2-hydroxyethyl)oxirane) 413.6

CC(CO)CCc1ccccc1 + Br (hydrogen bromide) -> OCC(Br)CCc1ccccc1 + C (methane): ΔH -11.6 kJ/mol
  broken: C-C in CC(CO)CCc1ccccc1 372.8, Br-H in Br (hydrogen bromide) 364.7
  formed: C-Br in OCC(Br)CCc1ccccc1 311.1, C-H in C (methane) 438.0

CC(CO)N(C)C + CCl (chloromethane) -> CN(C)C (trimethylamine) + CC(Cl)CO: ΔH -7.5 kJ/mol
  broken: N-C in CC(CO)N(C)C 336.1, C-Cl in CCl (chloromethane) 349.7
  formed: N-C in CN(C)C (trimethylamine) 329.9, C-Cl in CC(Cl)CO 363.4

CC(CO)OC(F)(F)F + F (hydrogen fluoride) -> CC(F)OC(F)(F)F + CO (methanol): ΔH 40.2 kJ/mol
  broken: C-C in CC(CO)OC(F)(F)F 363.3, F-H in F (hydrogen fluoride) 570.3
  formed: C-F in CC(F)OC(F)(F)F 491.8, C-H in CO (methanol) 401.6

CC(CO)P(C)C + O (water) -> CC(O)CO + CPC: ΔH 50.7 kJ/mol
  broken: C-P in CC(CO)P(C)C 297.1, O-H in O (water) 496.4
  formed: C-O in CC(O)CO 407.5, P-H in CPC 335.3

CC(CO)[N+](=O)[O-] + [H][H] (hydrogen) -> O (water) + CC(C)[N+](=O)[O-]: ΔH -89.4 kJ/mol
  broken: O-C in CC(CO)[N+](=O)[O-] 403.1, H-H in [H][H] (hydrogen) 435.4
  formed: O-H in O (water) 496.4, C-H in CC(C)[N+](=O)[O-] 431.5